## Tautomers (computed, isolated molecules, 298.15 K, machine-learned potential, ±2 kJ/mol)

tautomer A: tautomer B; ΔH (A to B) (kJ/mol); ΔG (A to B) (kJ/mol); B at equilibrium (%)
C=C(O)Oc1cccc(C(=O)OCF)c1: CC(=O)Oc1cccc(C(=O)OCF)c1; -102.8; -104.5; >99
CN(C)C(CO)=C(O)NCC=O: CN(C)C(CO)C(=O)NCC=O; -104.8; -98.6; >99
CN(C)C(CO)C(=O)NC=CO: CN(C)C(CO)C(=O)NCC=O; -15.5; -16.5; >99
CN(C)C(CO)C(O)=NC=CO: CN(C)C(CO)C(=O)NCC=O; -80.0; -77.3; >99
CN(C)C(CO)C(O)=NCC=O: CN(C)C(CO)C(=O)NCC=O; -54.2; -53.2; >99
COC1C(O)=NC1c1ccc(C#N)cc1: COC1C(=O)NC1c1ccc(C#N)cc1; -62.2; -62.3; >99
COC1=C(O)NC1c1ccc(C#N)cc1: COC1C(=O)NC1c1ccc(C#N)cc1; -130.1; -128.7; >99
CSC=C=[N+]([O-])O: CSC=C[N+](=O)[O-]; -153.2; -149.3; >99
N#CC1=CCC(=S)C=C1: N#Cc1ccc(S)cc1; -110.3; -110.1; >99
C=C(O)C(=O)c1ccc(Cl)cc1: CC(=O)C(=O)c1ccc(Cl)cc1; -21.0; -25.6; >99
CN(C)COC(=O)C(N)=[N+]([O-])O: CN(C)COC(=O)C(N)[N+](=O)[O-]; -27.0; -28.9; >99
CN(C)COC(O)C(=N)[N+](=O)[O-]: CN(C)COC(=O)C(N)[N+](=O)[O-]; -101.5; -100.8; >99
CN(C)COC(O)=C(N)[N+](=O)[O-]: CN(C)COC(=O)C(N)[N+](=O)[O-]; -73.8; -73.6; >99
SC1=CC=CC(=NCCl)C1: Sc1cccc(NCCl)c1; -107.9; -106.8; >99
S=C1C=CC=C(NCCl)C1: Sc1cccc(NCCl)c1; -89.4; -90.3; >99
S=C1C=CCC(=NCCl)C1: Sc1cccc(NCCl)c1; -119.4; -120.4; >99
S=C1C=CCC(NCCl)=C1: Sc1cccc(NCCl)c1; -75.0; -76.7; >99